## Computed enthalpies of isomers of C9H9NO2 (gas phase, 298.15 K, ±0.02 eV)

isomer: enthalpy above the lowest of these (eV)
O=CCC(=O)Nc1ccccc1: 0.000
C=C(C)c1cccnc1C(=O)O: 0.147
C=CCc1cccnc1C(=O)O: 0.230
CC(=O)Cc1cccnc1C=O: 0.445
C=Cc1cccnc1OC(C)=O: 0.466
C=Cc1ncccc1OC(C)=O: 0.590
O=CCNc1cccc(C=O)c1: 0.776
N#Cc1cccc(OCCO)c1: 0.912
COCOc1cccc(C#N)c1: 1.141
N#CCOc1cccc(CO)c1: 1.223
COc1cccc(OCC#N)c1: 1.482
c1cnc([C@@H]2CO2)c([C@@H]2CO2)c1: 2.830